## Conformers of CP(C)CCc1ccc([N+](=O)[O-])cc1, calculated (isolated molecules, atoms numbered as in the SMILES, hydrogens last, ±0.1 kcal/mol)

conformer: shape | relative energy (kcal/mol)
- 1: C1-P2-C4-C5 91°; P2-C4-C5-C6 -61°; C4-C5-C6-C7 -73°; C8-C9-N10-O11 -179° | 0.00
- 2: C1-P2-C4-C5 75°; P2-C4-C5-C6 178°; C4-C5-C6-C7 -87°; C8-C9-N10-O11 -180° | 0.28
- 3: C1-P2-C4-C5 -77°; P2-C4-C5-C6 -69°; C4-C5-C6-C7 -78°; C8-C9-N10-O11 -179° | 0.92
- 4: C1-P2-C4-C5 -52°; P2-C4-C5-C6 -180°; C4-C5-C6-C7 -89°; C8-C9-N10-O11 0° | 1.17
- 5: C1-P2-C4-C5 -177°; P2-C4-C5-C6 -179°; C4-C5-C6-C7 3°; C8-C9-N10-O11 0° | 1.26